## Bond dissociation enthalpies, computed (gas phase, 298.15 K, some bonds left out, ±2 kJ/mol)

### CC(=O)C1CCCC(C(=O)O)N1

bond: radicals formed, bond dissociation enthalpy (kJ/mol)
- C-C: [CH3] + O=[C]C1CCCC(C(=O)O)N1, 354
- C-C: C[C]=O + O=C(O)C1CCC[CH]N1, 322
- C-C: CC(=O)C1CCC[CH]N1 + O=[C]O, 358
- C-O: CC(=O)C1CCCC([C]=O)N1 + [OH], 455
- C-H: [CH2]C(=O)C1CCCC(C(=O)O)N1 + [H], 402
- C-H: CC(=O)C1[CH]CCC(C(=O)O)N1 + [H], 420
- C-H: CC(=O)C1C[CH]CC(C(=O)O)N1 + [H], 416
- C-H: CC(=O)C1CC[CH]C(C(=O)O)N1 + [H], 421
- N-H: CC(=O)C1CCCC(C(=O)O)[N]1 + [H], 410

### CC(=O)CC(O)c1ccc(C(F)(F)F)cc1

- C-C: [CH3] + O=[C]CC(O)c1ccc(C(F)(F)F)cc1, 361
- C-C: C[C]=O + [CH2]C(O)c1ccc(C(F)(F)F)cc1, 365
- C-C: [CH2]C(C)=O + O[CH]c1ccc(C(F)(F)F)cc1, 298
- C-O: CC(=O)C[CH]c1ccc(C(F)(F)F)cc1 + [OH], 360
- C-C: CC(=O)C[CH]O + FC(F)(F)c1cc[c]cc1, 416
- C-C: CC(=O)CC(O)c1cc[c]cc1 + F[C](F)F, 465
- C-F: CC(=O)CC(O)c1ccc([C](F)F)cc1 + [F], 500
- C-H: [CH2]C(=O)CC(O)c1ccc(C(F)(F)F)cc1 + [H], 403
- C-H: CC(=O)[CH]C(O)c1ccc(C(F)(F)F)cc1 + [H], 397
- C-H: CC(=O)C[C](O)c1ccc(C(F)(F)F)cc1 + [H], 345
- O-H: CC(=O)CC([O])c1ccc(C(F)(F)F)cc1 + [H], 455
- C-H: CC(=O)CC(O)c1[c]cc(C(F)(F)F)cc1 + [H], 471
- C-H: CC(=O)CC(O)c1c[c]c(C(F)(F)F)cc1 + [H], 478

### COCC(=O)CC(O)S

- C-O: [CH3] + [O]CC(=O)CC(O)S, 352
- C-O: C[O] + [CH2]C(=O)CC(O)S, 327
- C-C: [CH2]OC + O=[C]CC(O)S, 337
- C-C: COC[C]=O + [CH2]C(O)S, 351
- C-C: [CH2]C(=O)COC + O[CH]S, 328
- C-O: COCC(=O)C[CH]S + [OH], 385
- C-S: COCC(=O)C[CH]O + [SH], 296
- C-H: [CH2]OCC(=O)CC(O)S + [H], 413
- C-H: CO[CH]C(=O)CC(O)S + [H], 347
- C-H: COCC(=O)[CH]C(O)S + [H], 379
- C-H: COCC(=O)C[C](O)S + [H], 387
- O-H: COCC(=O)CC([O])S + [H], 446
- S-H: COCC(=O)CC(O)[S] + [H], 366